Conformers (computed, gas phase, atoms numbered as in the SMILES, hydrogens last, ±0.004 eV):

**NS(=O)(=O)[C@@H]1c2cccnc2CC[C@H](C=O)[C@H]1OC(F)(F)F**

conformer: shape, ΔE (eV)
1: H23-N1-S2-O3 149°; N1-S2-C5-C6 -174°; C13-C14-C15-O16 -173°; C14-C17-O18-C19 -122°; C17-O18-C19-F20 -179°; hydrogen bond N1-H···O16 2.12 Å, 0.000
2: H23-N1-S2-O3 128°; N1-S2-C5-C6 46°; C13-C14-C15-O16 -7°; C14-C17-O18-C19 -117°; C17-O18-C19-F20 -180°, 0.087
3: H23-N1-S2-O3 125°; N1-S2-C5-C6 -61°; C13-C14-C15-O16 21°; C14-C17-O18-C19 -125°; C17-O18-C19-F20 61°, 0.102
4: H23-N1-S2-O3 -6°; N1-S2-C5-C6 -55°; C13-C14-C15-O16 178°; C14-C17-O18-C19 -121°; C17-O18-C19-F20 -179°, 0.154

**CN(C)[C@@H]1C[C@@H]1/C=C\CF**

1: C1-N2-C4-C5 155°; C5-C6-C7-C8 140°; C7-C8-C9-F10 123°, 0.000
2: C1-N2-C4-C5 154°; C5-C6-C7-C8 144°; C7-C8-C9-F10 -126°, 0.008
3: C1-N2-C4-C5 154°; C5-C6-C7-C8 144°; C7-C8-C9-F10 13°, 0.057
4: C1-N2-C4-C5 156°; C5-C6-C7-C8 -29°; C7-C8-C9-F10 139°, 0.146

**CN(C)[C@@H]1C[C@H]1/C=C\CF**

1: C1-N2-C4-C5 153°; C5-C6-C7-C8 -144°; C7-C8-C9-F10 -119°, 0.000
2: C1-N2-C4-C5 -85°; C5-C6-C7-C8 -147°; C7-C8-C9-F10 2°, 0.064
3: C1-N2-C4-C5 153°; C5-C6-C7-C8 -52°; C7-C8-C9-F10 119°, 0.066